Bonds broken and formed, computed (isolated molecules, 298.15 K, bond dissociation enthalpies in kcal/mol, ±0.6 kcal/mol)

O=P(O)(O)OCc1ccccc1 + chloromethane (CCl) → toluene (Cc1ccccc1) + O=P(O)(O)OCCl
Broken: C-C in O=P(O)(O)OCc1ccccc1 103.0, C-Cl in chloromethane (CCl) 83.6
Formed: C-C in toluene (Cc1ccccc1) 103.0, C-Cl in O=P(O)(O)OCCl 83.9
ΔH = 186.6 - 186.9 = -0.3 kcal/mol